Isomers, calculated (isolated molecules, 298.15 K):

C11H10O4 (±0.7 kcal/mol)

isomer: ΔH relative to the lowest isomer listed (kcal/mol)
COc1ccc(C(=O)C(=O)[C@H]2CO2)cc1: 25.3
O=C/C=C/C(=O)OCOc1ccccc1: 0.0

C5H8BrNO (±0.18 kcal/mol)

N[C@H]1CC[C@H](Br)C1=O: 0.4
N[C@H]1CC[C@@H](Br)C1=O: 0.0

C6H10N2O (±0.19 kcal/mol)

N/C=C(/C(N)=O)C1CC1: 3.5
N/C=C(\C(N)=O)C1CC1: 0.0

C5H7NO2 (±0.18 kcal/mol)

CC(=O)[C@H]1N[C@H]1C=O: 2.1
CC(=O)[C@H]1N[C@@H]1C=O: 0.0

C11H9N5O3 (±0.3 kcal/mol)

O=[N+]([O-])c1nnc(/C=N\O)cc1Cc1ccncc1: 2.4
O=[N+]([O-])c1nnc(/C=N/O)cc1Cc1ccncc1: 0.0

C12H12ClNO (±0.7 kcal/mol)

N#C[C@](O)(CC1CC1)c1ccc(Cl)cc1: 9.1
C=C[C@H](N/C=C\C=O)c1ccc(Cl)cc1: 8.1
CC(=O)C/N=C/C=C/c1ccc(Cl)cc1: 2.5
C=C(C)[C@](O)(C#N)Cc1ccc(Cl)cc1: 0.0

C7H11N7 (±0.6 kcal/mol)

N[C@]1(/N=C/n2cnnn2)CC[C@@H]2N[C@@H]21: 38.6
Cc1nnnn1CCCc1cnn[nH]1: 20.0
CN(C)c1nnc(Cn2cncn2)[nH]1: 0.0

C13H21F2NO3 (±0.8 kcal/mol)

CCO[C@]12O[C@H](O)NC[C@@H]1[C@H](C(F)F)[C@H]1CCC[C@H]12: 6.7
O=C(O[C@H]1C[C@@H](C(F)F)CCNCO1)C1CCCC1: 0.0